## Bond lengths and angles (computed, isolated molecules, atoms numbered as in the SMILES, hydrogens last)

### C=CCOc1cccc(C(N)=O)c1

| bond | length (Å) |
| --- | --- |
| C1=C2 | 1.330 |
| C2-C3 | 1.492 |
| C3-O4 | 1.415 |
| O4-C5 | 1.357 |
| C5:C6 | 1.398 |
| C6:C7 | 1.383 |
| C7:C8 | 1.394 |
| C8:C9 | 1.390 |
| C9-C10 | 1.497 |
| C10-N11 | 1.365 |
| C10=O12 | 1.217 |
| C9:C13 | 1.397 |
| C13:C5 | 1.389 |

| angle | value (degrees) |
| --- | --- |
| C1-C2-C3 | 125.2 |
| C2-C3-O4 | 109.5 |
| C3-O4-C5 | 117.0 |
| O4-C5-C6 | 115.6 |
| O4-C5-C13 | 124.4 |
| C6-C5-C13 | 120.0 |
| C5-C6-C7 | 120.0 |
| C6-C7-C8 | 120.5 |
| C7-C8-C9 | 119.3 |
| C8-C9-C10 | 123.0 |
| C8-C9-C13 | 120.6 |
| C10-C9-C13 | 116.4 |
| C9-C10-N11 | 116.1 |
| C9-C10-O12 | 121.9 |

### C=CCOc1cccc(C)c1

| bond | length (Å) |
| --- | --- |
| C1=C2 | 1.330 |
| C2-C3 | 1.492 |
| C3-O4 | 1.411 |
| O4-C5 | 1.362 |
| C5:C6 | 1.391 |
| C6:C7 | 1.395 |
| C7:C8 | 1.385 |
| C8:C9 | 1.398 |
| C9-C10 | 1.503 |
| C9:C11 | 1.387 |
| C11:C5 | 1.396 |

| angle | value (degrees) |
| --- | --- |
| C1-C2-C3 | 125.3 |
| C2-C3-O4 | 109.7 |
| C3-O4-C5 | 117.1 |
| O4-C5-C6 | 124.5 |
| O4-C5-C11 | 115.3 |
| C6-C5-C11 | 120.2 |
| C5-C6-C7 | 118.7 |
| C6-C7-C8 | 121.1 |
| C7-C8-C9 | 120.2 |
| C8-C9-C10 | 120.6 |
| C8-C9-C11 | 118.9 |
| C10-C9-C11 | 120.5 |
| C9-C11-C5 | 120.9 |

### C=CCOc1cccc(S(C)(=O)=O)c1

| bond | length (Å) |
| --- | --- |
| C1=C2 | 1.331 |
| C2-C3 | 1.496 |
| C3-O4 | 1.426 |
| O4-C5 | 1.357 |
| C5:C6 | 1.398 |
| C6:C7 | 1.385 |
| C7:C8 | 1.394 |
| C8:C9 | 1.386 |
| C9-S10 | 1.765 |
| S10-C11 | 1.768 |
| S10=O12 | 1.435 |
| S10=O13 | 1.433 |
| C9:C14 | 1.394 |
| C14:C5 | 1.391 |

| angle | value (degrees) |
| --- | --- |
| C1-C2-C3 | 123.6 |
| C2-C3-O4 | 112.5 |
| C3-O4-C5 | 118.0 |
| O4-C5-C6 | 115.6 |
| O4-C5-C14 | 124.6 |
| C6-C5-C14 | 119.8 |
| C5-C6-C7 | 120.5 |
| C6-C7-C8 | 120.6 |
| C7-C8-C9 | 118.0 |
| C8-C9-S10 | 119.5 |
| C8-C9-C14 | 122.6 |
| S10-C9-C14 | 117.9 |
| C9-S10-C11 | 103.1 |
| C9-S10-O12 | 108.1 |